**Bond lengths and angles, calculated (isolated molecules, atoms numbered as in the SMILES, hydrogens last)**

**S[C@@H]1C[C@@H](Cl)CO1**

bond: length (Å)
S1-C2: 1.824
C2-C3: 1.543
C3-C4: 1.528
C4-Cl5: 1.790
C4-C6: 1.517
C6-O7: 1.417
O7-C2: 1.409

angle: value (degrees)
S1-C2-C3: 107.9
S1-C2-O7: 112.6
C3-C2-O7: 106.9
C2-C3-C4: 103.6
C3-C4-Cl5: 111.0
C3-C4-C6: 102.1
Cl5-C4-C6: 110.4
C4-C6-O7: 104.1
C6-O7-C2: 107.2

**S[C@@H]1C[C@@H](c2ccccc2)CO1**

bond: length (Å)
S1-C2: 1.834
C2-C3: 1.521
C3-C4: 1.542
C4-C5: 1.505
C5:C6: 1.397
C6:C7: 1.388
C7:C8: 1.393
C8:C9: 1.388
C9:C10: 1.392
C4-C11: 1.546
C11-O12: 1.430
O12-C2: 1.401
C10:C5: 1.392

angle: value (degrees)
S1-C2-C3: 108.6
S1-C2-O12: 113.2
C3-C2-O12: 104.5
C2-C3-C4: 102.8
C3-C4-C5: 113.4
C3-C4-C11: 102.8
C5-C4-C11: 114.5
C4-C5-C6: 120.8
C4-C5-C10: 120.6
C6-C5-C10: 118.6
C5-C6-C7: 120.7
C6-C7-C8: 120.2
C7-C8-C9: 119.6
C8-C9-C10: 120.1

**S[C@@H]1CO[C@@H](C2CC2)C1**

bond: length (Å)
S1-C2: 1.818
C2-C3: 1.520
C3-O4: 1.423
O4-C5: 1.438
C5-C6: 1.505
C6-C7: 1.498
C7-C8: 1.507
C5-C9: 1.531
C9-C2: 1.526
C8-C6: 1.500

angle: value (degrees)
S1-C2-C3: 112.3
S1-C2-C9: 113.6
C3-C2-C9: 100.1
C2-C3-O4: 104.9
C3-O4-C5: 109.6
O4-C5-C6: 110.8
O4-C5-C9: 105.7
C6-C5-C9: 113.7
C5-C6-C7: 120.1
C5-C6-C8: 120.0
C7-C6-C8: 60.4
C6-C7-C8: 59.9
C7-C8-C6: 59.8
C5-C9-C2: 102.8